**Conformers of C[C@@H](c1nnsn1)c1cccc2nncnc12 (calculated, isolated molecules, atoms numbered as in the SMILES, hydrogens last, from a machine-learned potential, ±0.4 kJ/mol)**

conformer: shape | relative energy (kJ/mol)
1: C1-C2-C3-N4 44°; C1-C2-C8-C9 -75° | 0.0
2: C1-C2-C3-N4 -14°; C1-C2-C8-C9 106° | 1.6